**Conformers of FC(F)(F)OCSc1cccc2c1N[C@@](S)(NCc1nnns1)N2, calculated (isolated molecules, atoms numbered as in the SMILES, hydrogens last, ±0.1 kcal/mol)**

conformer,shape,relative energy (kcal/mol)
1,F1-C2-O5-C6 -175°; C2-O5-C6-S7 99°; O5-C6-S7-C8 92°; C6-S7-C8-C9 130°; N14-C15-S16-H31 167°; hydrogen bond N14-H···O5 2.21 Å,0.00
2,F1-C2-O5-C6 59°; C2-O5-C6-S7 176°; O5-C6-S7-C8 -77°; C6-S7-C8-C9 -107°; N14-C15-S16-H31 179°; hydrogen bond N14-H···O5 2.21 Å,2.76
3,F1-C2-O5-C6 63°; C2-O5-C6-S7 -164°; O5-C6-S7-C8 70°; C6-S7-C8-C9 89°; N14-C15-S16-H31 -74°,3.92
4,F1-C2-O5-C6 58°; C2-O5-C6-S7 142°; O5-C6-S7-C8 -71°; C6-S7-C8-C9 112°; N14-C15-S16-H31 81°,3.97
5,F1-C2-O5-C6 -60°; C2-O5-C6-S7 -136°; O5-C6-S7-C8 71°; C6-S7-C8-C9 -107°; N14-C15-S16-H31 -171°,5.80